## Bonds broken and formed, computed (gas phase, 298.15 K, bond dissociation enthalpies in kJ/mol, from a machine-learned potential, ±2 kJ/mol)

CNc1onnc1OC + C → COC + CNc1cnno1: ΔH 20 kJ/mol
  broken: O-C in CNc1onnc1OC 441, C-H in C 438
  formed: O-C in COC 349, C-H in CNc1cnno1 510